# Computed reaction enthalpies from bond strengths (isolated molecules, 298.15 K, bond dissociation enthalpies in kcal/mol, from a machine-learned potential, ±0.4 kcal/mol)

N#CCCN + hydrogen chloride (Cl) → NCl + CCC#N: ΔH 26.2 kcal/mol
  broken: N-C in N#CCCN 87.4, Cl-H in hydrogen chloride (Cl) 103.0
  formed: N-Cl in NCl 61.3, C-H in CCC#N 102.9